# Isomers, computed (gas phase, 298.15 K)

## C9H9N3O3 (±0.03 eV)

isomer,ΔH relative to the lowest isomer listed (eV)
N#Cc1ccc(C[C@@](N)(O)[N+](=O)[O-])cc1,0.000
N#CC[C@@](N)(O)c1ccc([N+](=O)[O-])cc1,0.249

## C10H19ClN2OS2 (±0.011 eV)

isomer,ΔH relative to the lowest isomer listed (eV)
CC[C@@H]1N[C@@H](O)[C@@]2(Cl)C[C@H](SC)CN[C@H]2S1,0.000
CC[C@@H]1N[C@@H](O)[C@@]2(Cl)C[C@@H](SC)CN[C@H]2S1,0.092
CC[C@@H]1N[C@@H](O)[C@@]2(Cl)C[C@H](SC)CN[C@@H]2S1,0.165
CC[C@@H]1N[C@@H](O)[C@]2(Cl)C[C@@H](SC)CN[C@H]2S1,0.198

## C11H20N4 (±0.011 eV)

isomer,ΔH relative to the lowest isomer listed (eV)
C=C[C@@H]1NCN(C#N)C[C@H]1C(C)(C)CN,0.000
C=C[C@@H]1NCN(C#N)C[C@@H]1C(C)(C)CN,0.072

## C5H7FO2 (±0.008 eV)

isomer,ΔH relative to the lowest isomer listed (eV)
C/C=C/C(=O)OCF,0.000
C/C=C\C(=O)OCF,0.079

## C11H9NO (±0.02 eV)

isomer,ΔH relative to the lowest isomer listed (eV)
Oc1ncccc1-c1ccccc1,0.000
Oc1ccnc(-c2ccccc2)c1,0.190
C=Cc1coc(-c2ccccc2)n1,0.963
C=Cc1nc(-c2ccccc2)co1,0.999

## C5H8O4 (±0.018 eV)

isomer,ΔH relative to the lowest isomer listed (eV)
CCC(C(=O)O)C(=O)O,0.000
CCOC(=O)CC(=O)O,0.330
O=C(O)[C@@H]1CO[C@H](O)C1,0.771
O=C1O[C@@H](O)C[C@@H]1CO,0.806
O=C(O)[C@@H]1C[C@H](O)CO1,1.106
O=C1O[C@@H](CO)C[C@H]1O,1.129
COC(=O)CC(=O)CO,1.271
CO[C@@H]1C[C@@H](O)C(=O)O1,1.309
COCC(=O)CC(=O)O,1.340
CO[C@@H]1C[C@H](O)OC1=O,1.366
O=C(CO)CC(=O)CO,1.668
O=C(OO)[C@@H]1CCCO1,3.767

## C15H18 (±0.011 eV)

isomer,ΔH relative to the lowest isomer listed (eV)
C#CC[C@@H]1CC[C@H](c2ccc(C)cc2)C1,0.000
C#CC[C@@H]1CC[C@@H](c2ccc(C)cc2)C1,0.005

## C9H11F3O3 (±0.011 eV)

isomer,ΔH relative to the lowest isomer listed (eV)
O=C(O)C[C@@H]1C=CCC[C@@H]1OC(F)(F)F,0.000
O=C(O)C[C@@H]1C=CCC[C@H]1OC(F)(F)F,0.004